## Geometry, calculated (isolated molecules, Å, at the energy minimum)

20
C7H8O5
O 1.657 -1.801 -0.945
C 1.406 -1.423 0.169
H 1.789 0.652 -1.313
H -0.354 0.785 -2.436
H -0.624 -0.661 -1.445
H -2.668 1.016 1.220
C -0.410 0.403 -1.419
C -2.076 0.408 0.518
C -0.543 2.295 0.031
H 1.973 -1.756 2.196
H -2.188 1.688 -1.161
C 0.898 0.695 -0.697
C -1.399 1.199 -0.590
O 1.050 -0.145 0.443
H 1.828 -3.228 1.194
O -0.907 3.274 0.604
O 0.772 1.997 -0.168
H 0.379 -2.358 1.754
C 1.408 -2.253 1.412
O -1.989 -0.786 0.632
SMILES: CC(=O)O[C@H]1C[C@@H](C=O)C(=O)O1

20
C7H8O5
O 1.413 -0.007 0.935
C 0.664 0.618 1.642
O -0.967 -2.188 1.175
C 1.025 1.312 2.915
H -2.180 0.127 0.260
H 2.104 1.348 3.013
C -1.098 0.045 0.206
H -1.346 0.789 -1.815
O -0.151 -1.823 -0.880
O -0.649 0.753 1.361
C -0.544 0.524 -1.130
H 1.305 -0.550 -1.548
C 0.228 -0.685 -1.667
H -0.017 -2.088 -3.365
H 0.599 0.752 3.746
H 0.099 1.389 -1.011
O -0.294 -0.172 -3.938
C -0.734 -1.441 0.277
H 0.600 2.312 2.935
C -0.057 -1.016 -3.112
SMILES: CC(=O)O[C@H]1C[C@H](C=O)OC1=O

20
C6H9NO4
C -0.756 -1.013 1.807
H 1.733 0.690 -0.233
H -0.202 -1.785 3.700
O -1.803 -1.584 1.702
C -1.081 0.017 -0.294
N 1.737 1.184 -1.117
H 1.144 -1.583 2.554
H 0.505 1.498 -2.761
C -0.723 1.335 -0.959
H -2.126 -0.131 -0.047
O -0.708 -0.997 -1.210
C 0.226 -0.518 -2.090
O -0.293 -0.120 0.880
H 0.457 -0.166 3.337
C 0.476 0.964 -1.816
O 0.752 -1.218 -2.900
H 2.501 0.812 -1.667
C 0.220 -1.148 2.932
H -1.556 1.648 -1.584
H -0.502 2.113 -0.234
SMILES: CC(=O)O[C@H]1C[C@@H](N)C(=O)O1

24
C8H10O6
O 0.905 -2.211 0.682
H 1.314 0.530 -1.810
H -0.793 -1.249 -1.026
H -2.916 3.194 1.825
C 1.040 -0.087 -0.962
O -1.812 1.039 0.879
C 0.595 0.706 1.146
H -0.980 0.454 -1.465
H -0.966 -0.732 1.264
O 1.554 0.522 0.201
H 3.502 -3.139 -0.775
O -0.658 2.612 -0.227
C -1.634 2.288 0.399
O 0.810 1.230 2.192
H 2.401 -4.213 0.128
C 1.618 -2.289 -0.285
C -0.734 0.133 0.655
O 1.741 -1.302 -1.202
H -2.617 4.165 0.360
C -0.477 -0.237 -0.796
H 2.136 -3.873 -1.600
C -2.794 3.167 0.745
C 2.472 -3.462 -0.649
H -3.705 2.754 0.318
SMILES: CC(=O)O[C@H]1C[C@H](OC(C)=O)C(=O)O1

20
C6H7NO6
C 1.117 -0.025 0.085
H 0.068 -3.086 0.853
O 0.968 -2.228 -0.762
H -0.380 -0.461 1.625
H 1.198 -1.212 1.875
H -1.948 2.331 -0.716
C 0.467 -0.919 1.125
O 0.415 2.174 1.289
O -2.207 -2.212 0.610
O 0.200 0.874 -0.530
H 1.978 0.521 0.462
N -1.336 -1.978 -0.213
H -1.227 3.753 0.084
C -1.026 2.875 -0.518
H -0.601 3.161 -1.478
C -0.069 1.984 0.206
O -1.494 -1.596 -1.353
C 1.538 -1.000 -1.014
C 0.084 -2.150 0.308
O 2.254 -0.809 -1.939
SMILES: CC(=O)O[C@H]1C[C@@H]([N+](=O)[O-])OC1=O

24
C8H13BrO2
H -0.449 2.478 0.665
H 1.363 1.751 -1.729
C -0.888 2.027 -0.221
H 1.245 -2.994 1.724
C 0.501 -2.212 1.654
H -0.828 2.741 -1.043
H 1.854 0.151 -1.197
C -0.829 0.153 -1.850
C 0.177 -1.708 0.260
H 1.794 1.491 -0.040
H -0.806 0.885 -2.658
C -0.165 0.736 -0.603
H -0.547 -2.333 -0.250
Br -1.101 -2.971 2.508
O 0.671 1.118 2.314
H -1.873 -0.101 -1.655
H -1.944 1.834 -0.022
O 0.941 -1.099 2.378
C -0.304 -0.287 0.540
H -0.319 -0.745 -2.200
H 1.104 -1.691 -0.317
H -1.358 -0.329 0.835
C 1.301 1.044 -0.902
C 0.458 0.060 1.809
SMILES: CC(C)(C)[C@H]1C[C@H](Br)OC1=O